Enthalpies of homolysis (calculated, isolated molecules, 298.15 K, machine-learned potential, ±0.5 kcal/mol)

C=CCC(=NC)OC(C)=O

| bond | radicals formed | enthalpy of homolysis (kcal/mol) |
| --- | --- | --- |
| C-C | [CH]=C (vinyl radical) + [CH2]C(=NC)OC(C)=O | 93.8 |
| C-C | [CH2]C=C (allyl radical) + CN=[C]OC(C)=O | 79.1 |
| C-N | C=CCC(=[N])OC(C)=O + [CH3] (methyl radical) | 80.5 |
| C-O | C=CC[C]=NC + CC([O])=O | 91.2 |
| C-O | C=CCC([O])=NC + C[C]=O (acetyl radical) | 80.0 |
| C-C | C=CCC(=NC)O[C]=O + [CH3] (methyl radical) | 94.1 |
| C-H | [CH]=CCC(=NC)OC(C)=O + [H] (hydrogen atom) | 111.8 |
| C-H | C=[C]CC(=NC)OC(C)=O + [H] (hydrogen atom) | 108.5 |
| C-H | C=C[CH]C(=NC)OC(C)=O + [H] (hydrogen atom) | 82.3 |
| C-H | [CH2]N=C(CC=C)OC(C)=O + [H] (hydrogen atom) | 91.4 |
| C-H | [CH2]C(=O)OC(CC=C)=NC + [H] (hydrogen atom) | 98.3 |

C=CCC(C)=NC

| bond | radicals formed | enthalpy of homolysis (kcal/mol) |
| --- | --- | --- |
| C-C | [CH]=C (vinyl radical) + [CH2]C(C)=NC | 89.6 |
| C-C | [CH2]C=C (allyl radical) + C[C]=NC | 71.7 |
| C-C | C=CC[C]=NC + [CH3] (methyl radical) | 88.2 |
| C-N | C=CCC(C)=[N] + [CH3] (methyl radical) | 71.9 |
| C-H | [CH]=CCC(C)=NC + [H] (hydrogen atom) | 111.1 |
| C-H | C=[C]CC(C)=NC + [H] (hydrogen atom) | 107.6 |
| C-H | C=C[CH]C(C)=NC + [H] (hydrogen atom) | 83.2 |
| C-H | [CH2]C(CC=C)=NC + [H] (hydrogen atom) | 91.7 |
| C-H | [CH2]N=C(C)CC=C + [H] (hydrogen atom) | 87.4 |

C=CCC(CCC#N)=NC

| bond | radicals formed | enthalpy of homolysis (kcal/mol) |
| --- | --- | --- |
| C-C | [CH]=C (vinyl radical) + [CH2]C(CCC#N)=NC | 90.9 |
| C-C | [CH2]C=C (allyl radical) + CN=[C]CCC#N | 73.0 |
| C-C | C=CC[C]=NC + [CH2]CC#N | 90.1 |
| C-C | [CH2]C(CC=C)=NC + [CH2]C#N | 74.4 |
| C-C | [CH2]CC(CC=C)=NC + [C]#N | 122.5 |
| C-N | C=CCC(=[N])CCC#N + [CH3] (methyl radical) | 73.9 |
| C-H | [CH]=CCC(CCC#N)=NC + [H] (hydrogen atom) | 111.8 |
| C-H | C=[C]CC(CCC#N)=NC + [H] (hydrogen atom) | 107.6 |
| C-H | C=C[CH]C(CCC#N)=NC + [H] (hydrogen atom) | 84.8 |
| C-H | C=CCC([CH]CC#N)=NC + [H] (hydrogen atom) | 90.4 |
| C-H | C=CCC(C[CH]C#N)=NC + [H] (hydrogen atom) | 93.7 |
| C-H | [CH2]N=C(CC=C)CCC#N + [H] (hydrogen atom) | 89.4 |

C=CCC(CSC)=NC

| bond | radicals formed | enthalpy of homolysis (kcal/mol) |
| --- | --- | --- |
| C-C | [CH]=C (vinyl radical) + [CH2]C(CSC)=NC | 90.8 |
| C-C | [CH2]C=C (allyl radical) + CN=[C]CSC | 73.8 |
| C-C | C=CC[C]=NC + [CH2]SC | 81.3 |
| C-S | [CH2]C(CC=C)=NC + C[S] | 64.1 |
| C-S | C=CCC(C[S])=NC + [CH3] (methyl radical) | 74.8 |
| C-N | C=CCC(=[N])CSC + [CH3] (methyl radical) | 72.1 |
| C-H | [CH]=CCC(CSC)=NC + [H] (hydrogen atom) | 111.8 |
| C-H | C=[C]CC(CSC)=NC + [H] (hydrogen atom) | 107.5 |
| C-H | C=C[CH]C(CSC)=NC + [H] (hydrogen atom) | 84.7 |
| C-H | C=CCC([CH]SC)=NC + [H] (hydrogen atom) | 84.6 |
| C-H | [CH2]SCC(CC=C)=NC + [H] (hydrogen atom) | 93.9 |
| C-H | [CH2]N=C(CC=C)CSC + [H] (hydrogen atom) | 87.3 |